Enthalpies of homolysis of Cc1cnc(C(F)(F)F)cn1 (calculated, isolated molecules, 298.15 K, some bonds left out, from a machine-learned potential, ±0.5 kcal/mol):

| bond | radicals formed | enthalpy of homolysis (kcal/mol) |
| --- | --- | --- |
| C-C | [CH3] (methyl radical) + FC(F)(F)c1cn[c]cn1 | 101.5 |
| C-C | Cc1cn[c]cn1 + F[C](F)F | 103.6 |
| C-F | Cc1cnc([C](F)F)cn1 + [F] (fluorine atom) | 118.3 |
| C-H | [CH2]c1cnc(C(F)(F)F)cn1 + [H] (hydrogen atom) | 90.9 |
| C-H | Cc1[c]nc(C(F)(F)F)cn1 + [H] (hydrogen atom) | 107.6 |